Reaction energies (calculated, gas phase, 298.15 K, from a machine-learned potential, ±0.4 kcal/mol)

reaction	reaction enthalpy (kcal/mol)	ΔG (kcal/mol)
NCBr + hydrogen chloride, Cl = NCCl + hydrogen bromide, Br	2.1	2.1
NCC(F)(F)F + chlorine, ClCl = NC(Cl)C(F)(F)F + hydrogen chloride, Cl	-28.1	-27.4
NCC(F)F + chlorine, ClCl = NCC(F)(F)Cl + hydrogen chloride, Cl	-30.8	-30.0
NCCN + chlorine, ClCl = NCC(N)Cl + hydrogen chloride, Cl	-37.6	-36.9
NCCl + chlorine, ClCl = NC(Cl)Cl + hydrogen chloride, Cl	-26.1	-25.6
NCF + chlorine, ClCl = NC(F)Cl + hydrogen chloride, Cl	-29.6	-29.2